# Reaction energies, calculated (isolated molecules, 298.15 K, ±0.8 kcal/mol)

| reaction | type | reaction enthalpy (kcal/mol) |
| --- | --- | --- |
| COc1ccc(COc2nnsn2)cn1 + ClCl → ClCOc1ccc(COc2nnsn2)cn1 + Cl | chlorination of a saturated carbon | -28.4 |
| COc1ccc(COc2nnsn2)cn1 + O[N+](=O)[O-] → COc1cc([N+](=O)[O-])c(COc2nnsn2)cn1 + O | nitration of the aromatic ring with nitric acid | -24.9 |
| COc1ccc(COc2nnsn2)cn1 + ClCl → COc1ccc(COc2nnsn2)c(Cl)n1 + Cl | chlorination of the aromatic ring | -30.3 |
| COc1ccc(COc2nnsn2)cn1 + ClCl → COc1ncc(COc2nnsn2)cc1Cl + Cl | chlorination of the aromatic ring | -26.7 |
| COc1ccc(COc2nnsn2)cn1 + C → COc1ccc(C)cn1 + COc1nnsn1 | exchange of groups with methane | 4.4 |
| COc1ccc(COc2nnsn2)cn1 + ClCl → COc1ccc(C(Cl)Oc2nnsn2)cn1 + Cl | chlorination of a saturated carbon | -28.1 |
| COc1ccc(COc2nnsn2)cn1 + O[N+](=O)[O-] → COc1ccc(COc2nnsn2)c([N+](=O)[O-])n1 + O | nitration of the aromatic ring with nitric acid | -27.0 |
| NC(=O)CNC(=O)CS + O → NCC(N)=O + O=C(O)CS | hydrolysis of the C(=O)-N bond | 8.4 |
| NC(=O)CNC(=O)CS + ClCl → NC(=O)CNC(=O)C(S)Cl + Cl | chlorination of a saturated carbon | -24.6 |
| NC(=O)CNC(=O)CS + O → N + O=C(O)CNC(=O)CS | hydrolysis of the C(=O)-N bond | 3.0 |
| NC(=O)CNC(=O)CS + ClCl → NC(=O)C(Cl)NC(=O)CS + Cl | chlorination of a saturated carbon | -27.9 |
| NC(=O)CNC(=O)CS + C → CCNC(=O)CS + NC=O | exchange of groups with methane | 9.4 |
| NC(=O)CNC(=O)CS + C → CCS + NC(=O)CNC=O | exchange of groups with methane | 8.9 |